Conformers (calculated, isolated molecules, atoms numbered as in the SMILES, hydrogens last, from a machine-learned potential, ±0.1 kcal/mol)

**COC/C=N\CC(C)C**

conformer: shape | ΔE (kcal/mol)
1: C1-O2-C3-C4 76°; O2-C3-C4-N5 -173°; C4-N5-C6-C7 -170°; N5-C6-C7-C8 -174° | 0.00
2: C1-O2-C3-C4 -74°; O2-C3-C4-N5 165°; C4-N5-C6-C7 -120°; N5-C6-C7-C8 66° | 0.01
3: C1-O2-C3-C4 -75°; O2-C3-C4-N5 169°; C4-N5-C6-C7 -142°; N5-C6-C7-C8 64° | 0.11
4: C1-O2-C3-C4 75°; O2-C3-C4-N5 -171°; C4-N5-C6-C7 -120°; N5-C6-C7-C8 65° | 0.14
5: C1-O2-C3-C4 -72°; O2-C3-C4-N5 140°; C4-N5-C6-C7 85°; N5-C6-C7-C8 -179° | 0.85

**CC#Cc1ccc(S)o1**

1: C6-C7-S8-H15 -112° | 0.00
2: C6-C7-S8-H15 0° | 1.72

**CS(=O)(=O)C/C=C/CS(C)(=O)=O**

1: C1-S2-C5-C6 55°; S2-C5-C6-C7 80°; C6-C7-C8-S9 80°; C7-C8-S9-C10 56° | 0.00
2: C1-S2-C5-C6 75°; S2-C5-C6-C7 -95°; C6-C7-C8-S9 -96°; C7-C8-S9-C10 75° | 0.41
3: C1-S2-C5-C6 179°; S2-C5-C6-C7 -103°; C6-C7-C8-S9 -117°; C7-C8-S9-C10 60° | 1.71
4: C1-S2-C5-C6 60°; S2-C5-C6-C7 -118°; C6-C7-C8-S9 -106°; C7-C8-S9-C10 177° | 1.73
5: C1-S2-C5-C6 -66°; S2-C5-C6-C7 117°; C6-C7-C8-S9 -117°; C7-C8-S9-C10 66° | 2.71

**O=N[C@H](CO)Cc1ccc([N+](=O)[O-])cc1**

1: O1-N2-C3-C4 -147°; N2-C3-C4-O5 -66°; C3-C4-O5-H19 65°; N2-C3-C6-C7 179°; C3-C6-C7-C8 -91° | 0.00
2: O1-N2-C3-C4 -4°; N2-C3-C4-O5 70°; C3-C4-O5-H19 -75°; N2-C3-C6-C7 71°; C3-C6-C7-C8 -81°; hydrogen bond O5-H···O1 2.29 Å | 0.94
3: O1-N2-C3-C4 1°; N2-C3-C4-O5 67°; C3-C4-O5-H19 -73°; N2-C3-C6-C7 -168°; C3-C6-C7-C8 -107°; hydrogen bond O5-H···O1 2.27 Å | 0.99
4: O1-N2-C3-C4 0°; N2-C3-C4-O5 179°; C3-C4-O5-H19 -175°; N2-C3-C6-C7 71°; C3-C6-C7-C8 -83° | 1.19
5: O1-N2-C3-C4 -135°; N2-C3-C4-O5 -65°; C3-C4-O5-H19 63°; N2-C3-C6-C7 -71°; C3-C6-C7-C8 -86° | 1.34

**O=C(CF)OCS**

1: O1-C2-C3-F4 -5°; O1-C2-O5-C6 -3°; C2-O5-C6-S7 -77°; O5-C6-S7-H12 80° | 0.00
2: O1-C2-C3-F4 176°; O1-C2-O5-C6 1°; C2-O5-C6-S7 77°; O5-C6-S7-H12 -80° | 0.29
3: O1-C2-C3-F4 -1°; O1-C2-O5-C6 0°; C2-O5-C6-S7 -176°; O5-C6-S7-H12 -75° | 2.32
4: O1-C2-C3-F4 -176°; O1-C2-O5-C6 1°; C2-O5-C6-S7 -172°; O5-C6-S7-H12 -73° | 2.60
5: O1-C2-C3-F4 0°; O1-C2-O5-C6 0°; C2-O5-C6-S7 179°; O5-C6-S7-H12 179° | 5.03

**O=S(=O)(Nc1ccccc1)c1nc2ccncc2s1**

1: O1-S2-N4-C5 170°; S2-N4-C5-C6 -113°; O1-S2-C11-N12 -60° | 0.00
2: O1-S2-N4-C5 -55°; S2-N4-C5-C6 70°; O1-S2-C11-N12 170° | 0.01
3: O1-S2-N4-C5 -171°; S2-N4-C5-C6 -66°; O1-S2-C11-N12 62° | 0.01
4: O1-S2-N4-C5 -178°; S2-N4-C5-C6 -18°; O1-S2-C11-N12 -174° | 2.25